**Reaction enthalpies from bond strengths (calculated, isolated molecules, 298.15 K, bond dissociation enthalpies in kJ/mol, machine-learned potential, ±1.9 kJ/mol)**

O=C(CCl)NCBr + hydrogen fluoride (F) → O=C(F)CCl + NCBr: ΔH 51 kJ/mol
  broken: C-N in O=C(CCl)NCBr 410, F-H in hydrogen fluoride (F) 570
  formed: C-F in O=C(F)CCl 493, N-H in NCBr 436